**Computed reaction enthalpies from bond strengths (gas phase, 298.15 K, bond dissociation enthalpies in kcal/mol, ±0.4 kcal/mol)**

BCCC(C)=O + OO -> BCO + CC(=O)CO
Broken: C-C in BCCC(C)=O 75.1, O-O in OO 50.1
Formed: C-O in BCO 82.9, C-O in CC(=O)CO 90.4
ΔH = 125.2 - 173.3 = -48.1 kcal/mol

BCCF + OO -> O + OBCCF
Broken: H-B in BCCF 104.2, O-O in OO 50.1
Formed: H-O in O 118.6, B-O in OBCCF 151.6
ΔH = 154.3 - 270.2 = -115.9 kcal/mol

BCCN + BrBr -> NCBr + BCBr
Broken: C-C in BCCN 73.2, Br-Br in BrBr 46.0
Formed: C-Br in NCBr 68.1, C-Br in BCBr 61.2
ΔH = 119.2 - 129.3 = -10.1 kcal/mol